Enthalpies of isomers, computed (gas phase, 298.15 K, ±0.2 kcal/mol):

C13H13NO3

isomer	ΔH relative to the lowest isomer listed (kcal/mol)
N#Cc1ccc([C@@H]2C(=O)OC[C@H]2CCO)cc1	0.0
N#Cc1ccc([C@@H]2C(=O)OC[C@@H]2CCO)cc1	1.9

C5H8F3NO

isomer	ΔH relative to the lowest isomer listed (kcal/mol)
C/N=C(/CC(F)(F)F)OC	5.0
C/N=C(\CC(F)(F)F)OC	0.0

C7H10O2S

isomer	ΔH relative to the lowest isomer listed (kcal/mol)
C=C(C)/C(O)=C/C(=O)CS	0.0
C=C(C)/C(O)=C\C(=O)CS	13.1

C7H8Br2ClFO

isomer	ΔH relative to the lowest isomer listed (kcal/mol)
CC(=O)[C@@H]1[C@H](Br)C[C@@H](Cl)[C@@]1(F)Br	2.3
CC(=O)[C@@H]1[C@@H](Br)C[C@@H](Cl)[C@@]1(F)Br	0.8
CC(=O)[C@@H]1[C@H](Br)C[C@@H](Cl)[C@]1(F)Br	1.4
CC(=O)[C@@H]1[C@@H](Br)C[C@H](Cl)[C@]1(F)Br	0.0